Reaction enthalpies from bond strengths, calculated (isolated molecules, 298.15 K, bond dissociation enthalpies in kcal/mol, machine-learned potential, ±0.5 kcal/mol)

Cc1ccc(C#N)s1 + hydrogen ([H][H]) -> 2-cyanothiophene (N#Cc1cccs1) + methane (C): ΔH -9.5 kcal/mol
  broken: C-C in Cc1ccc(C#N)s1 109.2, H-H in hydrogen ([H][H]) 104.1
  formed: C-H in 2-cyanothiophene (N#Cc1cccs1) 118.1, C-H in methane (C) 104.7

Cc1ccc(C(F)(F)F)s1 + hydrogen bromide (Br) -> bromomethane (CBr) + 2-trifluoromethylthiophene (FC(F)(F)c1cccs1): ΔH 8.0 kcal/mol
  broken: C-C in Cc1ccc(C(F)(F)F)s1 109.1, Br-H in hydrogen bromide (Br) 87.2
  formed: C-Br in bromomethane (CBr) 70.2, C-H in 2-trifluoromethylthiophene (FC(F)(F)c1cccs1) 118.1